Bond strengths, computed (gas phase, 298.15 K, from a machine-learned potential, ±2 kJ/mol)

**CCc1ccc(O)cc1**

bond: radicals formed; bond dissociation enthalpy (kJ/mol)
C-H: CCc1c[c]c(O)cc1 + hydrogen atom, [H]; 473
C-H: CCc1[c]cc(O)cc1 + hydrogen atom, [H]; 471
C-O: CCc1cc[c]cc1 + hydroxyl radical, [OH]; 465
C-C: ethyl radical, [CH2]C + Oc1cc[c]cc1; 430
C-H: [CH2]Cc1ccc(O)cc1 + hydrogen atom, [H]; 425
C-H: C[CH]c1ccc(O)cc1 + hydrogen atom, [H]; 365
O-H: CCc1ccc([O])cc1 + hydrogen atom, [H]; 360
C-C: methyl radical, [CH3] + [CH2]c1ccc(O)cc1; 322

**CC(=O)C1CCOC1**

C-H: CC(=O)C1[CH]COC1 + hydrogen atom, [H]; 410
C-H: [CH2]C(=O)C1CCOC1 + hydrogen atom, [H]; 402
C-H: CC(=O)C1C[CH]OC1 + hydrogen atom, [H]; 394
C-H: CC(=O)C1[CH]OCC1 + hydrogen atom, [H]; 386
C-H: CC(=O)[C]1CCOC1 + hydrogen atom, [H]; 370
C-C: methyl radical, [CH3] + O=[C]C1CCOC1; 354
C-C: acetyl radical, C[C]=O + [CH]1CCOC1; 339

**COCC(N)CCC#N**

C-C: [CH2]CC(N)COC + [C]#N; 511
C-H: COCC(N)[CH]CC#N + hydrogen atom, [H]; 427
N-H: COCC([NH])CCC#N + hydrogen atom, [H]; 422
C-H: [CH2]OCC(N)CCC#N + hydrogen atom, [H]; 408
C-H: CO[CH]C(N)CCC#N + hydrogen atom, [H]; 401
C-H: COCC(N)C[CH]C#N + hydrogen atom, [H]; 391
C-H: COC[C](N)CCC#N + hydrogen atom, [H]; 389
C-N: COC[CH]CCC#N + amino radical, [NH2]; 369
C-O: methoxy radical, C[O] + [CH2]C(N)CCC#N; 366
C-C: COC[CH]N + [CH2]CC#N; 357
C-C: [CH2]C(N)COC + [CH2]C#N; 354
C-O: methyl radical, [CH3] + N#CCCC(N)C[O]; 352
C-C: [CH2]OC + N#CCC[CH]N; 340